Distorted molecules: computed positions (Å), relaxed positions (Å), forces (eV/Å, ±0.009) and work on the way back, half of force times distance (eV); atoms in the order of the SMILES, hydrogens last

CC(=O)N[C@@H]1COC(=O)[C@@H]1F:

Positions:
C1 0.446 2.021 2.124
C2 -0.340 1.497 0.986
O3 -1.512 1.800 0.725
N4 0.351 0.445 0.259
C5 -0.224 -0.009 -0.873
C6 -1.379 -0.994 -0.581
O7 -0.847 -2.253 -0.337
C8 0.489 -2.287 -0.787
O9 1.241 -3.217 -0.675
C10 0.668 -1.034 -1.566
F11 2.039 -0.630 -1.424
H12 1.434 1.507 2.391
H13 -0.205 2.081 2.981
H14 0.800 3.054 1.847
H15 1.309 0.447 0.372
H16 -0.512 0.718 -1.494
H17 -2.036 -1.047 -1.450
H18 -2.023 -0.690 0.286
H19 0.496 -1.150 -2.667

Relaxed positions:
C1 0.477 2.056 2.127
C2 -0.302 1.431 1.001
O3 -1.447 1.751 0.731
N4 0.349 0.468 0.286
C5 -0.260 -0.048 -0.917
C6 -1.421 -0.994 -0.606
O7 -0.823 -2.276 -0.322
C8 0.434 -2.324 -0.808
O9 1.182 -3.239 -0.657
C10 0.697 -1.027 -1.570
F11 2.013 -0.658 -1.486
H12 1.380 1.500 2.372
H13 -0.163 2.119 3.001
H14 0.751 3.070 1.837
H15 1.343 0.363 0.397
H16 -0.580 0.763 -1.569
H17 -2.086 -1.098 -1.463
H18 -1.984 -0.681 0.265
H19 0.442 -1.175 -2.621

Forces:
C1 2.181 1.276 0.218
C2 -0.705 -2.289 -1.462
O3 2.283 -0.400 0.304
N4 -1.877 3.315 3.988
C5 -0.655 -4.830 -0.955
C6 -1.996 1.627 0.346
O7 2.449 -1.333 0.184
C8 -1.281 -1.839 -0.030
O9 -0.932 1.070 0.233
C10 2.512 1.794 -0.415
F11 -1.168 -0.425 -0.398
H12 -1.694 0.181 -0.529
H13 -0.015 0.130 0.312
H14 -0.657 -0.743 0.376
H15 2.175 -0.134 0.079
H16 -1.302 2.800 -2.468
H17 -0.039 0.013 -0.125
H18 0.846 -0.188 -0.750
H19 -0.125 -0.027 1.090

Work:
C1 0.056
C2 0.051
O3 0.085
N4 0.094
C5 0.127
C6 0.038
O7 0.046
C8 0.070
O9 0.018
C10 0.044
F11 0.033
H12 0.050
H13 0.005
H14 0.008
H15 0.044
H16 0.200
H17 0.001
H18 0.024
H19 0.029

Sum of the work: 1.022 eV. Energy above the relaxed shape: 1.022 eV

FC[C@@H]1C[C@@H]1/C=C\C1CCC1:

Positions:
F1 -2.669 0.344 -3.418
C2 -1.223 0.373 -3.108
C3 -1.013 1.669 -2.073
C4 0.140 1.558 -1.370
C5 -1.141 1.366 -0.803
C6 -1.588 0.004 -0.218
C7 -0.805 -0.649 0.587
C8 0.398 -0.407 1.205
C9 0.510 -0.795 2.724
C10 2.123 -1.110 2.543
C11 1.702 -1.384 0.986
H12 -0.900 0.662 -4.266
H13 -0.799 -0.572 -2.698
H14 -1.332 2.554 -2.378
H15 0.800 0.672 -1.424
H16 0.891 2.487 -1.184
H17 -1.697 2.077 -0.051
H18 -2.469 -0.392 -0.526
H19 -1.311 -1.777 0.895
H20 0.741 0.627 1.185
H21 0.078 -1.513 3.172
H22 0.382 0.175 3.398
H23 2.516 -2.047 3.170
H24 2.747 -0.326 2.548
H25 1.288 -2.429 0.868
H26 2.454 -1.087 0.166

Relaxed positions:
F1 -2.631 0.266 -3.339
C2 -1.265 0.452 -3.128
C3 -1.040 1.581 -2.182
C4 0.203 1.553 -1.334
C5 -1.142 1.334 -0.698
C6 -1.546 -0.009 -0.202
C7 -0.844 -0.768 0.647
C8 0.459 -0.431 1.278
C9 0.635 -0.725 2.790
C10 2.090 -1.147 2.497
C11 1.670 -1.368 1.029
H12 -0.816 0.650 -4.102
H13 -0.867 -0.480 -2.728
H14 -1.371 2.547 -2.538
H15 0.842 0.687 -1.429
H16 0.719 2.485 -1.157
H17 -1.536 2.171 -0.136
H18 -2.498 -0.384 -0.563
H19 -1.255 -1.737 0.920
H20 0.742 0.600 1.069
H21 0.029 -1.584 3.082
H22 0.457 0.090 3.488
H23 2.495 -1.994 3.045
H24 2.772 -0.304 2.590
H25 1.332 -2.392 0.866
H26 2.367 -1.093 0.240

Forces:
F1 1.681 -0.787 1.188
C2 -1.295 4.007 -2.825
C3 -2.399 -4.828 -10.659
C4 9.415 1.907 2.852
C5 -4.935 -1.787 11.442
C6 2.672 3.154 -1.551
C7 -4.099 -5.903 0.428
C8 4.734 -0.738 2.783
C9 5.804 8.510 -1.140
C10 -4.109 -5.259 -0.999
C11 -0.252 0.460 0.277
H12 0.150 -0.949 3.324
H13 -0.756 0.710 -0.359
H14 -1.340 3.461 -1.915
H15 -0.700 0.363 -0.255
H16 -2.278 -1.979 -0.228
H17 1.574 -0.472 -1.741
H18 -2.556 -0.961 -0.896
H19 1.494 2.992 -0.661
H20 -0.042 0.014 -0.399
H21 -3.563 -5.452 2.333
H22 -0.040 -1.988 -1.168
H23 -0.720 2.175 -1.504
H24 2.049 2.917 0.568
H25 0.711 1.068 -0.071
H26 -1.198 -0.634 1.175

Work:
F1 0.110
C2 0.214
C3 0.826
C4 0.343
C5 0.632
C6 0.023
C7 0.444
C8 0.255
C9 0.623
C10 0.188
C11 0.014
H12 0.285
H13 0.064
H14 0.167
H15 -0.011
H16 0.195
H17 0.179
H18 0.050
H19 0.093
H20 0.023
H21 0.176
H22 0.030
H23 0.159
H24 0.070
H25 0.035
H26 0.097

Sum of the work: 5.282 eV. Energy above the relaxed shape: 5.325 eV